# Calculated isomers (isolated molecules, 298.15 K)

## C13H8N4O4 (±0.04 eV)

isomer: ΔH relative to the lowest isomer listed (eV)
- N#Cc1ncc(C(=O)c2cnnc(OCC=O)c2)cc1O: 0.000
- COC(=O)c1nc(C(=O)c2ccccc2)c2nonc2n1: 0.838

## C16H29N3O3S (±0.014 eV)

- CC(=O)[C@@H]1NCC[C@@H]2CCC[C@]21S(=O)(=O)N[C@@H]1CCCCCN1: 0.000
- CC(=O)[C@@H]1NCC[C@@H]2CCC[C@@]21S(=O)(=O)N[C@@H]1CCCCCN1: 0.004
- CC(=O)[C@@H]1NCC[C@@H]2CCC[C@@]21S(=O)(=O)N[C@H]1CCCCCN1: 0.058
- CC(=O)[C@@H]1NCC[C@H]2CCC[C@@]21S(=O)(=O)N[C@H]1CCCCCN1: 0.136

## C10H10ClNO2 (±0.03 eV)

- Nc1ccc([C@@H]2COC(=O)[C@H]2Cl)cc1: 0.000
- C=C(C)N(C(=O)O)c1ccc(Cl)cc1: 0.151
- N#Cc1ccc(C(O)(O)CCCl)cc1: 0.191
- CC(=O)O[C@@H]1CN1c1ccc(Cl)cc1: 1.139
- O=C(CCc1ccccc1)O/N=C\Cl: 1.814

## C8H12O3S (±0.01 eV)

- COC(=O)[C@@H]1CC[C@@H](SC)C1=O: 0.000
- COC(=O)[C@@H]1CC[C@H](SC)C1=O: 0.029

## C9H14ClF2NO (±0.01 eV)

- FC(F)[C@@H]1C[C@@H]2NCCC[C@H]2O[C@H]1Cl: 0.000
- FC(F)[C@@H]1C[C@@H]2NCCC[C@@H]2O[C@@H]1Cl: 0.108
- FC(F)[C@@H]1C[C@@H]2NCCC[C@@H]2O[C@H]1Cl: 0.121
- FC(F)[C@@H]1C[C@@H]2NCCC[C@H]2O[C@@H]1Cl: 0.162

## C16H26F2N2O (±0.013 eV)

- C[C@@H]1O[C@@]23CN(CN4CCCCC4)CC[C@@H]2C[C@@]13C(F)F: 0.000
- C[C@@H]1O[C@@]23CN(CN4CCCCC4)CC[C@H]2C[C@@]13C(F)F: 0.268

## C7H11NO3 (±0.009 eV)

- CN(C)[C@@H]1C[C@H](C=O)C(=O)O1: 0.000
- CN(C)[C@@H]1C[C@@H](C=O)C(=O)O1: 0.003

## C9H12O3 (±0.01 eV)

- C=CC(=C)CO/C=C/CC(=O)O: 0.000
- C=CC(=C)CO/C=C\CC(=O)O: 0.009